**Reaction enthalpies from bond strengths, computed (isolated molecules, 298.15 K, bond dissociation enthalpies in kJ/mol, ±2 kJ/mol)**

Oc1ccno1 + ClCl -> Oc1cc(Cl)no1 + Cl; broken C-H in Oc1ccno1 485.7, Cl-Cl in ClCl 242.0; formed C-Cl in Oc1cc(Cl)no1 408.0, H-Cl in Cl 431.1; ΔH 727.7 - 839.1 = -111.4 kJ/mol

COc1cc(C(F)(F)F)no1 + OO -> Oc1cc(C(F)(F)F)no1 + COO; broken C-O in COc1cc(C(F)(F)F)no1 462.7, O-O in OO 209.5; formed C-O in Oc1cc(C(F)(F)F)no1 501.1, O-O in COO 184.3; ΔH 672.2 - 685.4 = -13.2 kJ/mol

NCC1CCCCC1CN + O -> NCO + NCC1CCCCC1; broken C-C in NCC1CCCCC1CN 336.8, O-H in O 496.4; formed C-O in NCO 386.6, C-H in NCC1CCCCC1 414.4; ΔH 833.2 - 801.0 = 32.2 kJ/mol

O=CN(CCCO)CCC(=O)O + N -> NCCO + CN(C=O)CCC(=O)O; broken C-C in O=CN(CCCO)CCC(=O)O 357.9, N-H in N 448.6; formed C-N in NCCO 368.7, C-H in CN(C=O)CCC(=O)O 393.7; ΔH 806.5 - 762.4 = 44.1 kJ/mol

CN1CCN(CN)CC1 + Cl -> CN1CCN(C(N)Cl)CC1 + [H][H]; broken C-H in CN1CCN(CN)CC1 386.9, Cl-H in Cl 431.1; formed C-Cl in CN1CCN(C(N)Cl)CC1 353.0, H-H in [H][H] 435.4; ΔH 818.0 - 788.4 = 29.6 kJ/mol